Vibrations of COC[N@@]1C[C@@H]1OC(F)(F)F, C5H8F3NO2, computed (gas phase, harmonic):

Harmonic vibrations (cm^-1): 32, 54, 79, 94, 145, 190, 226, 282, 323, 350, 411, 446, 488, 592, 611, 661, 691, 833, 852, 905, 972, 997, 1064, 1109, 1132, 1147, 1155, 1170, 1194, 1197, 1227, 1233, 1274, 1298, 1312, 1319, 1424, 1435, 1483, 1502, 1506, 1516, 1530, 3000, 3006, 3048, 3061, 3140, 3148, 3197, 3243
Zero-point energy: 372.7 kJ/mol
Entropy at 298.15 K (vibrations below 60 cm^-1 counted as 60): 437.2 J/(mol K)
Rotational constants (GHz): 2.264, 0.580, 0.534